## Enthalpies of isomers of C8H11FO2, computed (isolated molecules, 298.15 K, machine-learned potential, ±0.9 kJ/mol)

isomer	enthalpy above the lowest of these (kJ/mol)
CC(=O)[C@H]1C[C@H](F)CCC1=O	0
CC(=O)[C@H]1C[C@@H](F)CCC1=O	7